Deprotonation enthalpies, calculated (isolated molecules, 298.15 K, ±1.9 kJ/mol)

CN(C)CC(=N)S(C)=O

| ion formed | atom | deprotonation enthalpy (kJ/mol) |
| --- | --- | --- |
| [CH2-]S(=O)C(=N)CN(C)C | C | 1534 |

COCC(=O)CBr

| ion formed | atom | deprotonation enthalpy (kJ/mol) |
| --- | --- | --- |
| CO[CH-]C(=O)CBr | C | 1482 |
| COCC(=O)[CH-]Br | C | 1483 |

CC(=O)C1C=C(C#N)C1

| ion formed | atom | deprotonation enthalpy (kJ/mol) |
| --- | --- | --- |
| CC(=O)[C-]1C=C(C#N)C1 | C | 1423 |
| [CH2-]C(=O)C1C=C(C#N)C1 | C | 1485 |

OB(O)C1C=C1S

| ion formed | atom | deprotonation enthalpy (kJ/mol) |
| --- | --- | --- |
| OB(O)C1C=C1[S-] | S | 1382 |
| [O-]B(O)C1C=C1S | O | 1501 |

O=C1CC1S

| ion formed | atom | deprotonation enthalpy (kJ/mol) |
| --- | --- | --- |
| O=C1CC1[S-] | S | 1428 |
| O=C1[CH-]C1S | C | 1482 |
| O=C1C[C-]1S | C | 1490 |

COCC(=O)CN(C)C

| ion formed | atom | deprotonation enthalpy (kJ/mol) |
| --- | --- | --- |
| COCC(=O)[CH-]N(C)C | C | 1511 |
| CO[CH-]C(=O)CN(C)C | C | 1512 |

NCCCS

| ion formed | atom | deprotonation enthalpy (kJ/mol) |
| --- | --- | --- |
| NCCC[S-] | S | 1468 |

CC(=O)OCOC(C)=S

| ion formed | atom | deprotonation enthalpy (kJ/mol) |
| --- | --- | --- |
| [CH2-]C(=O)OCOC(C)=S | C | 1506 |